Tautomeric equilibria, calculated (isolated molecules, 298.15 K, ±1.9 kJ/mol)

tautomer A,tautomer B,ΔH (A to B) (kJ/mol),ΔG (A to B) (kJ/mol),B at equilibrium (%)
NC(=O)C1C=CN=CC1=S,NC(=O)c1ccncc1S,-122.1,-121.4,>99
N=C(O)c1ccncc1S,NC(=O)c1ccncc1S,-54.5,-54.9,>99
NC(O)=C1C=CN=CC1=S,NC(=O)c1ccncc1S,-70.0,-72.5,>99
N=C(O)C1C=CN=CC1=S,NC(=O)c1ccncc1S,-176.3,-175.8,>99
N=C(O)c1cnccc1C=O,NC(=O)c1cnccc1C=O,-51.3,-52.3,>99
N=C(O)c1cnccc1CO,NC(=O)c1cnccc1CO,-58.4,-60.0,>99
N=C(O)c1cnccc1Cl,NC(=O)c1cnccc1Cl,-50.6,-52.5,>99